## Computed conformers of CC[C@H]1CNC[C@H]1[Si](C)(C)[C@@H](C#N)C(=O)CCOc1nnco1 (gas phase, atoms numbered as in the SMILES, hydrogens last, ±0.4 kJ/mol)

| conformer | shape | ΔE (kJ/mol) |
| --- | --- | --- |
| 1 | C1-C2-C3-C4 65°; C6-C7-Si8-C9 -179°; C7-Si8-C11-C12 89°; Si8-C11-C14-O15 -81°; C11-C14-C16-C17 -165° | 0.0 |
| 2 | C1-C2-C3-C4 68°; C6-C7-Si8-C9 175°; C7-Si8-C11-C12 -74°; Si8-C11-C14-O15 -96°; C11-C14-C16-C17 -161° | 3.7 |
| 3 | C1-C2-C3-C4 175°; C6-C7-Si8-C9 -57°; C7-Si8-C11-C12 91°; Si8-C11-C14-O15 -80°; C11-C14-C16-C17 -165° | 11.0 |
| 4 | C1-C2-C3-C4 67°; C6-C7-Si8-C9 50°; C7-Si8-C11-C12 -176°; Si8-C11-C14-O15 -25°; C11-C14-C16-C17 178° | 19.3 |
| 5 | C1-C2-C3-C4 70°; C6-C7-Si8-C9 42°; C7-Si8-C11-C12 70°; Si8-C11-C14-O15 -23°; C11-C14-C16-C17 177° | 20.1 |